# Proton affinities, computed (gas phase, 298.15 K, ±2 kJ/mol)

## COC(=O)CC(=S)C1CCC1

ion formed: atom; proton affinity (kJ/mol)
- COC(=[OH+])CC(=S)C1CCC1: O; 882.8
- COC(=O)CC(=[SH+])C1CCC1: S; 863.8

## O=CCCCC[N+](=O)[O-]

- O=[N+]([O-])CCCCC=[OH+]: O; 823.1

## CC(C)(C)CCc1cccc(N)c1

- CC(C)(C)CCc1cccc([NH3+])c1: N; 892.5

## NC1CCCC(CO)N1

- NC1CCCC(CO)[NH2+]1: N; 982.2

## CNc1coc(Cl)n1

- CNc1coc(Cl)[nH+]1: N; 880.9
- C[NH2+]c1coc(Cl)n1: N; 869.5

## COCN1CC1C1CC1

- COC[NH+]1CC1C1CC1: N; 948.7
- C[OH+]CN1CC1C1CC1: O; 827.7

## O=CCC=CCF

- [OH+]=CCC=CCF: O; 814.5

## CSc1ccc(S(C)(=O)=O)[nH]1

- CSc1ccc(S(C)(=O)=[OH+])[nH]1: O; 833.8
- C[SH+]c1ccc(S(C)(=O)=O)[nH]1: S; 800.7

## O=CC(Cc1ccc(Cl)cc1)c1ccco1

- [OH+]=CC(Cc1ccc(Cl)cc1)c1ccco1: O; 823.3

## NC1CCN(S)C(=O)C1

- NC1CCN(S)C(=[OH+])C1: O; 923.4
- [NH3+]C1CCN(S)C(=O)C1: N; 898.1

## CN(C)N1CCC(C2CC2)CC1

- CN(C)[NH+]1CCC(C2CC2)CC1: N; 995.6
- C[NH+](C)N1CCC(C2CC2)CC1: N; 986.2